Reaction energies, computed (isolated molecules, 298.15 K, ±3 kJ/mol)

| reaction | type | ΔH (kJ/mol) |
| --- | --- | --- |
| CP(C)CC(=O)ON=CC1CC1 + hydrogen, [H][H] -> CP(C)CC(=O)ONCC1CC1 | hydrogenation of the C=N bond | -72 |
| CP(C)CC(=O)ON=CC1CC1 + methane, C -> CCP(C)C + O=CON=CC1CC1 | exchange of groups with methane | 41 |